Calculated binding of pairs of molecules (gas phase, best geometry found, against the relaxed molecules far apart, machine-learned potential, ±0.1 kcal/mol)

pair                                         interaction energy (kcal/mol)  closest contact
C=CCN1CC1 with formaldehyde, C=O             -4.7                           H···O 2.72 Å
NCOC=O with pyridine, c1ccncc1               -6.1                           H···N 2.13 Å
fluorine, FF with fluorine, FF               -0.4                           F···F 3.12 Å
CC(=O)SCF with toluene, Cc1ccccc1            -5.0                           O···H 2.85 Å
O=C(O)CNBr with N-methylacetamide, CNC(C)=O  -8.4                           H···O 1.86 Å
CO[C@@H](C)F with acetone, CC(C)=O           -5.1                           H···O 2.49 Å

19
C=CCN1CC1 and C=O, interaction energy -4.7 kcal/mol
C 2.3753 -1.3697 -0.4366
C 1.6212 -0.2822 -0.2888
C 0.2579 -0.1378 -0.8839
N -0.7404 0.0516 0.1693
C -2.0807 -0.4063 -0.1834
C -1.2357 -1.1919 0.7483
H 3.3597 -1.4369 0.0033
H 2.0292 -2.2185 -1.0128
H 1.9825 0.5629 0.2845
H 0.0245 -1.0197 -1.4961
H 0.2219 0.7439 -1.5264
H -2.8954 0.1904 0.2002
H -2.2198 -0.7985 -1.1831
H -1.4368 -1.1675 1.8088
H -0.8008 -2.1114 0.3766
C -0.1236 2.6395 0.8606
O 0.7294 2.9619 0.0699
H 0.1231 2.1866 1.8301
H -1.1915 2.8036 0.6596

21
NCOC=O and c1ccncc1, interaction energy -6.1 kcal/mol
N -0.1341 -1.9179 1.8410
C -0.7564 -0.8105 2.4420
O 0.1659 0.3437 2.5104
C -0.3545 1.4442 3.0441
O -1.4766 1.5653 3.4593
H 0.6692 -2.2371 2.3598
H 0.1137 -1.7299 0.8751
H -1.0632 -1.0236 3.4619
H -1.6169 -0.4891 1.8627
H 0.3932 2.2446 3.0545
C 0.4654 0.9643 -3.2025
C -0.1238 -0.2862 -3.3318
C -0.2109 -1.0985 -2.2086
N 0.2422 -0.7409 -1.0037
C 0.8070 0.4654 -0.8919
C 0.9411 1.3483 -1.9562
H 0.5502 1.6246 -4.0537
H -0.5101 -0.6293 -4.2800
H -0.6648 -2.0786 -2.2735
H 1.1572 0.7300 0.0977
H 1.4063 2.3113 -1.8063

4
FF and FF, interaction energy -0.4 kcal/mol
F 0.6381 1.1053 -1.0853
F -0.7683 1.1498 -0.9622
F -0.0916 -1.5366 0.4698
F 0.2217 -0.7185 1.5777